Isomers of C5H9FO, calculated (gas phase, 298.15 K, ±0.3 kcal/mol)

isomer,relative enthalpy (kcal/mol)
CC[C@H]1O[C@@H]1CF,28.5
CC(C)(C=O)CF,5.8
CC(C)(F)CC=O,0.0